## Computed electron affinities of radicals (isolated molecules, 298.15 K, ±0.5 kcal/mol)

| radical | anion | electron affinity (kcal/mol) |
| --- | --- | --- |
| [NH]c1ccc(CCC(Br)Br)cc1 | [NH-]c1ccc(CCC(Br)Br)cc1 | 42.9 |
| O=C(O)[CH]CCCBr | O=C(O)[CH-]CCCBr | 47.5 |
| [O]CCC(Br)CCC=O | O=CCCC(Br)CC[O-] | 54.2 |
| O=C(O)[CH]CC(Br)c1ccc(C(F)(F)F)cc1 | O=C(O)[CH-]CC(Br)c1ccc(C(F)(F)F)cc1 | 55.9 |
| O=C[C](Br)CCOc1ccccc1 | O=C[C-](Br)CCOc1ccccc1 | 56.8 |
| O=C[CH]CC(Br)CCO | O=C[CH-]CC(Br)CCO | 60.1 |
| [O]C(=O)CCCCBr | O=C([O-])CCCCBr | 83.7 |
| [O]C(=O)CCC(Br)c1ccc(C(F)(F)F)cc1 | O=C([O-])CCC(Br)c1ccc(C(F)(F)F)cc1 | 91.2 |